Tautomers (calculated, isolated molecules, 298.15 K, from a machine-learned potential, ±0.5 kcal/mol):

tautomer A: tautomer B; ΔH (A to B) (kcal/mol); ΔG (A to B) (kcal/mol); B at equilibrium (%)
COC(=N)C(O)OCC(F)(F)F: COC(N)C(=O)OCC(F)(F)F; -9.5; -10.1; >99
COC(N)=C(O)OCC(F)(F)F: COC(N)C(=O)OCC(F)(F)F; -25.1; -24.8; >99
COC(N)=C(O)OCC(=N)O: COC(N)C(=O)OCC(N)=O; -38.2; -37.9; >99
COC(N)C(=O)OCC(=N)O: COC(N)C(=O)OCC(N)=O; -13.0; -13.1; >99
COC(=N)C(O)OCC(=N)O: COC(N)C(=O)OCC(N)=O; -23.5; -23.8; >99
COC(=N)C(O)OCC(N)=O: COC(N)C(=O)OCC(N)=O; -11.5; -12.2; >99
COC(=N)C(O)OCC1CC1: COC(N)C(=O)OCC1CC1; -12.2; -12.2; >99
COC(N)=C(O)OCC1CC1: COC(N)C(=O)OCC1CC1; -25.6; -25.3; >99
COC(N)=C(O)OCCN: COC(N)C(=O)OCCN; -26.0; -26.6; >99
COC(=N)C(O)OCCN: COC(N)C(=O)OCCN; -11.0; -11.1; >99
COC(=N)C(O)OCCc1ccccc1: COC(N)C(=O)OCCc1ccccc1; -11.7; -11.2; >99
COC(N)=C(O)OCCc1ccccc1: COC(N)C(=O)OCCc1ccccc1; -26.2; -26.0; >99
COC(N)=C(O)OCF: COC(N)C(=O)OCF; -24.6; -24.9; >99
COC(=N)C(O)OCF: COC(N)C(=O)OCF; -7.7; -8.0; >99
COC(N)=C(O)OCN: COC(N)C(=O)OCN; -24.4; -24.6; >99
COC(=N)C(O)OCN: COC(N)C(=O)OCN; -10.4; -11.2; >99
C=C(O)NCOC(O)C(=N)OC: COC(N)C(=O)OCNC(C)=O; -36.9; -37.7; >99
COC(=N)C(O)OCN=C(C)O: COC(N)C(=O)OCNC(C)=O; -23.5; -25.2; >99
C=C(O)NCOC(=O)C(N)OC: COC(N)C(=O)OCNC(C)=O; -24.7; -26.1; >99
COC(N)C(=O)OCN=C(C)O: COC(N)C(=O)OCNC(C)=O; -13.2; -14.3; >99